**Bond strengths, calculated (gas phase, 298.15 K, ±0.02 eV)**

**C=CC(CN)OC(C)=O**

bond	radicals formed	bond dissociation enthalpy (eV)
C-H	[CH]=CC(CN)OC(C)=O + hydrogen atom, [H]	4.829
C-H	C=[C]C(CN)OC(C)=O + hydrogen atom, [H]	4.744
N-H	C=CC(C[NH])OC(C)=O + hydrogen atom, [H]	4.378
C-C	vinyl radical, [CH]=C + CC(=O)O[CH]CN	4.359
C-O	C=CC([O])CN + acetyl radical, C[C]=O	4.298
C-H	[CH2]C(=O)OC(C=C)CN + hydrogen atom, [H]	4.267
C-C	C=CC(CN)O[C]=O + methyl radical, [CH3]	4.041
C-H	C=CC([CH]N)OC(C)=O + hydrogen atom, [H]	3.912
C-N	[CH2]C(C=C)OC(C)=O + amino radical, [NH2]	3.786
C-H	C=C[C](CN)OC(C)=O + hydrogen atom, [H]	3.712
C-O	C=C[CH]CN + CC([O])=O	3.309
C-C	C=C[CH]OC(C)=O + [CH2]N	2.931

**C=CC(CO)OC(=O)CB(O)O**

bond	radicals formed	bond dissociation enthalpy (eV)
B-O	C=CC(CO)OC(=O)C[B]O + hydroxyl radical, [OH]	6.600
O-H	C=CC(CO)OC(=O)CB([O])O + hydrogen atom, [H]	5.126
C-H	C=[C]C(CO)OC(=O)CB(O)O + hydrogen atom, [H]	5.004
C-H	[CH]=CC(CO)OC(=O)CB(O)O + hydrogen atom, [H]	4.839
O-H	C=CC(C[O])OC(=O)CB(O)O + hydrogen atom, [H]	4.723
C-B	[CH2]C(=O)OC(C=C)CO + O[B]O	4.654
C-O	C=CC([O])CO + O=[C]CB(O)O	4.457
C-C	vinyl radical, [CH]=C + O=C(CB(O)O)O[CH]CO	4.426
C-H	C=CC([CH]O)OC(=O)CB(O)O + hydrogen atom, [H]	4.250
C-O	[CH2]C(C=C)OC(=O)CB(O)O + hydroxyl radical, [OH]	4.233
C-C	C=CC(CO)O[C]=O + [CH2]B(O)O	4.152
C-H	C=CC(CO)OC(=O)[CH]B(O)O + hydrogen atom, [H]	4.142
C-H	C=C[C](CO)OC(=O)CB(O)O + hydrogen atom, [H]	3.766
C-O	C=C[CH]CO + [O]C(=O)CB(O)O	3.479
C-C	C=C[CH]OC(=O)CB(O)O + [CH2]O	3.230

**C=CC(CO)OC(=O)CBr**

bond	radicals formed	bond dissociation enthalpy (eV)
C-H	[CH]=CC(CO)OC(=O)CBr + hydrogen atom, [H]	4.833
C-H	C=[C]C(CO)OC(=O)CBr + hydrogen atom, [H]	4.723
O-H	C=CC(C[O])OC(=O)CBr + hydrogen atom, [H]	4.614
C-C	vinyl radical, [CH]=C + O=C(CBr)O[CH]CO	4.357
C-O	C=CC([O])CO + O=[C]CBr	4.216
C-O	[CH2]C(C=C)OC(=O)CBr + hydroxyl radical, [OH]	4.151
C-H	C=CC(CO)OC(=O)[CH]Br + hydrogen atom, [H]	4.038
C-H	C=CC([CH]O)OC(=O)CBr + hydrogen atom, [H]	3.994
C-C	C=CC(CO)O[C]=O + [CH2]Br	3.853
C-H	C=C[C](CO)OC(=O)CBr + hydrogen atom, [H]	3.670
C-O	C=C[CH]CO + [O]C(=O)CBr	3.370
C-C	C=C[CH]OC(=O)CBr + [CH2]O	3.132
C-Br	[CH2]C(=O)OC(C=C)CO + bromine atom, [Br]	2.750

**C=CC(CO)OC(=O)CC#CC**

bond	radicals formed	bond dissociation enthalpy (eV)
C-C	[C]#CCC(=O)OC(C=C)CO + methyl radical, [CH3]	5.455
C-C	[CH2]C(=O)OC(C=C)CO + [C]#CC	5.157
C-H	[CH]=CC(CO)OC(=O)CC#CC + hydrogen atom, [H]	4.826
C-H	C=[C]C(CO)OC(=O)CC#CC + hydrogen atom, [H]	4.760
O-H	C=CC(C[O])OC(=O)CC#CC + hydrogen atom, [H]	4.620
C-C	vinyl radical, [CH]=C + CC#CCC(=O)O[CH]CO	4.338
C-O	C=CC([O])CO + CC#CC[C]=O	4.297
C-O	[CH2]C(C=C)OC(=O)CC#CC + hydroxyl radical, [OH]	4.152
C-H	C=CC([CH]O)OC(=O)CC#CC + hydrogen atom, [H]	3.985
C-H	[CH2]C#CCC(=O)OC(C=C)CO + hydrogen atom, [H]	3.955
C-H	C=C[C](CO)OC(=O)CC#CC + hydrogen atom, [H]	3.655
C-H	C=CC(CO)OC(=O)[CH]C#CC + hydrogen atom, [H]	3.641
C-C	C=CC(CO)O[C]=O + [CH2]C#CC	3.450
C-O	C=C[CH]CO + CC#CCC([O])=O	3.332
C-C	C=C[CH]OC(=O)CC#CC + [CH2]O	3.121

**C=CC(CO)OC(=O)CC#N**

bond	radicals formed	bond dissociation enthalpy (eV)
C-C	[CH2]C(=O)OC(C=C)CO + [C]#N	4.919
C-H	[CH]=CC(CO)OC(=O)CC#N + hydrogen atom, [H]	4.814
C-H	C=[C]C(CO)OC(=O)CC#N + hydrogen atom, [H]	4.741
O-H	C=CC(C[O])OC(=O)CC#N + hydrogen atom, [H]	4.613
C-C	vinyl radical, [CH]=C + N#CCC(=O)O[CH]CO	4.388
C-O	C=CC([O])CO + N#CC[C]=O	4.351
C-O	[CH2]C(C=C)OC(=O)CC#N + hydroxyl radical, [OH]	4.142
C-H	C=CC([CH]O)OC(=O)CC#N + hydrogen atom, [H]	3.995
C-H	C=CC(CO)OC(=O)[CH]C#N + hydrogen atom, [H]	3.920
C-H	C=C[C](CO)OC(=O)CC#N + hydrogen atom, [H]	3.718
C-C	C=CC(CO)O[C]=O + [CH2]C#N	3.576
C-O	C=C[CH]CO + N#CCC([O])=O	3.445
C-C	C=C[CH]OC(=O)CC#N + [CH2]O	3.138

**C=CC(CO)OC(=O)CCC**

bond	radicals formed	bond dissociation enthalpy (eV)
C-H	[CH]=CC(CO)OC(=O)CCC + hydrogen atom, [H]	4.864
C-H	C=[C]C(CO)OC(=O)CCC + hydrogen atom, [H]	4.752
O-H	C=CC(C[O])OC(=O)CCC + hydrogen atom, [H]	4.617
C-H	[CH2]CCC(=O)OC(C=C)CO + hydrogen atom, [H]	4.403
C-C	vinyl radical, [CH]=C + CCCC(=O)O[CH]CO	4.342
C-O	C=CC([O])CO + CCC[C]=O	4.322
C-H	C=CC(CO)OC(=O)C[CH]C + hydrogen atom, [H]	4.294
C-O	[CH2]C(C=C)OC(=O)CCC + hydroxyl radical, [OH]	4.160
C-H	C=CC(CO)OC(=O)[CH]CC + hydrogen atom, [H]	4.080
C-C	C=CC(CO)O[C]=O + [CH2]CC	4.063
C-H	C=CC([CH]O)OC(=O)CCC + hydrogen atom, [H]	3.990
C-C	[CH2]CC(=O)OC(C=C)CO + methyl radical, [CH3]	3.910
C-C	[CH2]C(=O)OC(C=C)CO + ethyl radical, [CH2]C	3.744
C-H	C=C[C](CO)OC(=O)CCC + hydrogen atom, [H]	3.657
C-O	C=C[CH]CO + CCCC([O])=O	3.344
C-C	C=C[CH]OC(=O)CCC + [CH2]O	3.119

**C=CC(COC)OC(=O)CCC**

bond	radicals formed	bond dissociation enthalpy (eV)
C-H	[CH]=CC(COC)OC(=O)CCC + hydrogen atom, [H]	4.834
C-H	C=[C]C(COC)OC(=O)CCC + hydrogen atom, [H]	4.749
C-H	[CH2]CCC(=O)OC(C=C)COC + hydrogen atom, [H]	4.391
C-C	vinyl radical, [CH]=C + CCCC(=O)O[CH]COC	4.311
C-O	C=CC([O])COC + CCC[C]=O	4.304
C-H	C=CC(COC)OC(=O)C[CH]C + hydrogen atom, [H]	4.291
C-H	[CH2]OCC(C=C)OC(=O)CCC + hydrogen atom, [H]	4.199
C-H	C=CC([CH]OC)OC(=O)CCC + hydrogen atom, [H]	4.115
C-H	C=CC(COC)OC(=O)[CH]CC + hydrogen atom, [H]	4.091
C-C	C=CC(COC)O[C]=O + [CH2]CC	4.061
C-C	[CH2]CC(=O)OC(C=C)COC + methyl radical, [CH3]	3.885
C-O	[CH2]C(C=C)OC(=O)CCC + methoxy radical, C[O]	3.731
C-C	[CH2]C(=O)OC(C=C)COC + ethyl radical, [CH2]C	3.717
C-H	C=C[C](COC)OC(=O)CCC + hydrogen atom, [H]	3.708
C-O	C=CC(C[O])OC(=O)CCC + methyl radical, [CH3]	3.628
C-O	C=C[CH]COC + CCCC([O])=O	3.273
C-C	C=C[CH]OC(=O)CCC + [CH2]OC	3.054

**C=CC(COC)OC(=O)CCC#N**

bond	radicals formed	bond dissociation enthalpy (eV)
C-C	[CH2]CC(=O)OC(C=C)COC + [C]#N	5.233
C-H	[CH]=CC(COC)OC(=O)CCC#N + hydrogen atom, [H]	4.852
C-H	C=[C]C(COC)OC(=O)CCC#N + hydrogen atom, [H]	4.758
C-O	C=CC([O])COC + N#CCC[C]=O	4.363
C-C	vinyl radical, [CH]=C + COC[CH]OC(=O)CCC#N	4.342
C-H	[CH2]OCC(C=C)OC(=O)CCC#N + hydrogen atom, [H]	4.192
C-H	C=CC(COC)OC(=O)[CH]CC#N + hydrogen atom, [H]	4.178
C-H	C=CC([CH]OC)OC(=O)CCC#N + hydrogen atom, [H]	4.108
C-C	C=CC(COC)O[C]=O + [CH2]CC#N	4.099
C-H	C=CC(COC)OC(=O)C[CH]C#N + hydrogen atom, [H]	4.053
C-O	[CH2]C(C=C)OC(=O)CCC#N + methoxy radical, C[O]	3.739
C-H	C=C[C](COC)OC(=O)CCC#N + hydrogen atom, [H]	3.698
C-O	C=CC(C[O])OC(=O)CCC#N + methyl radical, [CH3]	3.663
C-C	[CH2]C(=O)OC(C=C)COC + [CH2]C#N	3.460
C-O	C=C[CH]COC + N#CCCC([O])=O	3.388
C-C	C=C[CH]OC(=O)CCC#N + [CH2]OC	3.092